Conformers of CNCc1cc(C)nnc1C(=O)NC, computed (isolated molecules, atoms numbered as in the SMILES, hydrogens last, from a machine-learned potential, ±0.004 eV)

conformer: shape | relative energy (eV)
1: C1-N2-C3-C4 -55°; N2-C3-C4-C5 106°; N9-C10-C11-O12 -171°; C10-C11-N13-C14 -177°; hydrogen bond N2-H···O12 2.16 Å | 0.000
2: C1-N2-C3-C4 -175°; N2-C3-C4-C5 101°; N9-C10-C11-O12 -168°; C10-C11-N13-C14 -176°; hydrogen bond N2-H···O12 2.17 Å | 0.008
3: C1-N2-C3-C4 -85°; N2-C3-C4-C5 -9°; N9-C10-C11-O12 -174°; C10-C11-N13-C14 -179° | 0.022
4: C1-N2-C3-C4 -173°; N2-C3-C4-C5 8°; N9-C10-C11-O12 170°; C10-C11-N13-C14 176° | 0.038
5: C1-N2-C3-C4 70°; N2-C3-C4-C5 11°; N9-C10-C11-O12 179°; C10-C11-N13-C14 -179° | 0.114